## Computed conformers (gas phase, atoms numbered as in the SMILES, hydrogens last, ±0.1 kcal/mol)

### CS(=O)(=O)[C@@H]1CCC=C[C@@H]1C#N

conformer  shape              energy above the lowest (kcal/mol)
1          C1-S2-C5-C6 48°    0.00
2          C1-S2-C5-C6 -152°  2.70
3          C1-S2-C5-C6 -76°   3.26
4          C1-S2-C5-C6 91°    4.80
5          C1-S2-C5-C6 -45°   7.38

### CS(=O)(=O)[C@@H]1CCC=C[C@@H]1C=O

conformer  shape                                   energy above the lowest (kcal/mol)
1          C1-S2-C5-C6 176°; C9-C10-C11-O12 108°   0.00
2          C1-S2-C5-C6 34°; C9-C10-C11-O12 -108°   0.38
3          C1-S2-C5-C6 83°; C9-C10-C11-O12 -3°     1.53
4          C1-S2-C5-C6 -72°; C9-C10-C11-O12 -18°   1.84
5          C1-S2-C5-C6 -175°; C9-C10-C11-O12 -31°  3.04

### CS(=O)(=O)[C@@H]1CCC=C[C@H]1C=O

conformer  shape                                    energy above the lowest (kcal/mol)
1          C1-S2-C5-C6 -126°; C9-C10-C11-O12 116°   0.00
2          C1-S2-C5-C6 -71°; C9-C10-C11-O12 129°    0.19
3          C1-S2-C5-C6 -80°; C9-C10-C11-O12 96°     0.41
4          C1-S2-C5-C6 75°; C9-C10-C11-O12 126°     0.99
5          C1-S2-C5-C6 -178°; C9-C10-C11-O12 -110°  1.08